Computed bonds broken and formed (isolated molecules, 298.15 K, bond dissociation enthalpies in kcal/mol, machine-learned potential, ±0.5 kcal/mol):

Clc1cnc[nH]1 + chlorine, ClCl → Clc1cnc(Cl)[nH]1 + hydrogen chloride, Cl: ΔH -27.0 kcal/mol
  broken: C-H in Clc1cnc[nH]1 116.6, Cl-Cl in chlorine, ClCl 57.8
  formed: C-Cl in Clc1cnc(Cl)[nH]1 98.4, H-Cl in hydrogen chloride, Cl 103.0